Conformers (calculated, gas phase, atoms numbered as in the SMILES, hydrogens last, machine-learned potential, ±0.004 eV)

CN(C=O)CC1CCC1:

{"conformer": "1", "shape": "C1-N2-C3-O4 -176°; C1-N2-C5-C6 87°; N2-C5-C6-C7 -177°", "energy_above_the_lowest_ev": 0.000}
{"conformer": "2", "shape": "C1-N2-C3-O4 173°; C1-N2-C5-C6 97°; N2-C5-C6-C7 62°", "energy_above_the_lowest_ev": 0.026}
{"conformer": "3", "shape": "C1-N2-C3-O4 2°; C1-N2-C5-C6 -85°; N2-C5-C6-C7 -57°", "energy_above_the_lowest_ev": 0.046}
{"conformer": "4", "shape": "C1-N2-C3-O4 -176°; C1-N2-C5-C6 -108°; N2-C5-C6-C7 73°", "energy_above_the_lowest_ev": 0.055}
{"conformer": "5", "shape": "C1-N2-C3-O4 -176°; C1-N2-C5-C6 -89°; N2-C5-C6-C7 -45°", "energy_above_the_lowest_ev": 0.076}

CCCCCS(C)(=O)=O:

{"conformer": "1", "shape": "C1-C2-C3-C4 -180°; C2-C3-C4-C5 -180°; C3-C4-C5-S6 180°; C4-C5-S6-C7 180°", "energy_above_the_lowest_ev": 0.000}
{"conformer": "2", "shape": "C1-C2-C3-C4 -179°; C2-C3-C4-C5 179°; C3-C4-C5-S6 175°; C4-C5-S6-C7 65°", "energy_above_the_lowest_ev": 0.005}
{"conformer": "3", "shape": "C1-C2-C3-C4 -176°; C2-C3-C4-C5 -63°; C3-C4-C5-S6 -171°; C4-C5-S6-C7 -65°", "energy_above_the_lowest_ev": 0.024}
{"conformer": "4", "shape": "C1-C2-C3-C4 -65°; C2-C3-C4-C5 -177°; C3-C4-C5-S6 -174°; C4-C5-S6-C7 -65°", "energy_above_the_lowest_ev": 0.028}
{"conformer": "5", "shape": "C1-C2-C3-C4 176°; C2-C3-C4-C5 64°; C3-C4-C5-S6 -180°; C4-C5-S6-C7 -66°", "energy_above_the_lowest_ev": 0.030}

C#CO/N=C/[C@]1(SCP(C)C)NC[C@H]2CC[C@@](Cl)(P(C)C)[C@H]2S1:

{"conformer": "1", "shape": "C2-O3-N4-C5 179°; N4-C5-C6-S7 -105°; C5-C6-S7-C8 72°; C6-S7-C8-P9 -146°; S7-C8-P9-C10 179°; C5 on C6 axial; S7 on C6 equatorial; C15 on C14 axial; C17 on C22 equatorial", "energy_above_the_lowest_ev": 0.000}
{"conformer": "2", "shape": "C2-O3-N4-C5 -178°; N4-C5-C6-S7 120°; C5-C6-S7-C8 162°; C6-S7-C8-P9 72°; S7-C8-P9-C10 173°; C5 on C6 axial; S7 on C6 equatorial; C15 on C14 axial; C17 on C22 equatorial", "energy_above_the_lowest_ev": 0.068}
{"conformer": "3", "shape": "C2-O3-N4-C5 175°; N4-C5-C6-S7 -118°; C5-C6-S7-C8 -171°; C6-S7-C8-P9 -147°; S7-C8-P9-C10 58°; C5 on C6 axial; S7 on C6 equatorial; C15 on C14 axial; C17 on C22 equatorial", "energy_above_the_lowest_ev": 0.080}
{"conformer": "4", "shape": "C2-O3-N4-C5 -176°; N4-C5-C6-S7 114°; C5-C6-S7-C8 84°; C6-S7-C8-P9 -73°; S7-C8-P9-C10 -74°; C5 on C6 axial; S7 on C6 equatorial; C15 on C14 axial; C17 on C22 equatorial", "energy_above_the_lowest_ev": 0.124}
{"conformer": "5", "shape": "C2-O3-N4-C5 -180°; N4-C5-C6-S7 135°; C5-C6-S7-C8 -64°; C6-S7-C8-P9 174°; S7-C8-P9-C10 -79°", "energy_above_the_lowest_ev": 0.152}

CSc1cc2cccc(C(N)=O)c2[nH]1:

{"conformer": "1", "shape": "C1-S2-C3-C4 2°; C8-C9-C10-N11 7°; C9-C10-N11-H22 18°; hydrogen bond N14-H···O12 2.09 Å", "energy_above_the_lowest_ev": 0.000}
{"conformer": "2", "shape": "C1-S2-C3-C4 108°; C8-C9-C10-N11 6°; C9-C10-N11-H22 17°; hydrogen bond N14-H···O12 2.11 Å", "energy_above_the_lowest_ev": 0.002}
{"conformer": "3", "shape": "C1-S2-C3-C4 106°; C8-C9-C10-N11 -9°; C9-C10-N11-H22 -173°; hydrogen bond N14-H···O12 2.11 Å", "energy_above_the_lowest_ev": 0.002}
{"conformer": "4", "shape": "C1-S2-C3-C4 -102°; C8-C9-C10-N11 -5°; C9-C10-N11-H22 -172°; hydrogen bond N14-H···O12 2.11 Å", "energy_above_the_lowest_ev": 0.002}
{"conformer": "5", "shape": "C1-S2-C3-C4 98°; C8-C9-C10-N11 -155°; C9-C10-N11-H22 169°", "energy_above_the_lowest_ev": 0.195}

CC(=O)O/C=C/[C@H](O)c1ccc(N)cc1:

{"conformer": "1", "shape": "C1-C2-O4-C5 -179°; C2-O4-C5-C6 179°; C5-C6-C7-O8 -118°; C6-C7-O8-H22 49°; C6-C7-C9-C10 -80°", "energy_above_the_lowest_ev": 0.000}
{"conformer": "2", "shape": "C1-C2-O4-C5 -180°; C2-O4-C5-C6 -178°; C5-C6-C7-O8 -117°; C6-C7-O8-H22 51°; C6-C7-C9-C10 -74°", "energy_above_the_lowest_ev": 0.002}
{"conformer": "3", "shape": "C1-C2-O4-C5 178°; C2-O4-C5-C6 179°; C5-C6-C7-O8 2°; C6-C7-O8-H22 -167°; C6-C7-C9-C10 60°", "energy_above_the_lowest_ev": 0.005}
{"conformer": "4", "shape": "C1-C2-O4-C5 180°; C2-O4-C5-C6 177°; C5-C6-C7-O8 9°; C6-C7-O8-H22 60°; C6-C7-C9-C10 -116°", "energy_above_the_lowest_ev": 0.055}
{"conformer": "5", "shape": "C1-C2-O4-C5 180°; C2-O4-C5-C6 176°; C5-C6-C7-O8 10°; C6-C7-O8-H22 58°; C6-C7-C9-C10 -96°", "energy_above_the_lowest_ev": 0.065}

CC(=O)O/C=C\[C@H](O)c1ccc(N)cc1:

{"conformer": "1", "shape": "C1-C2-O4-C5 180°; C2-O4-C5-C6 179°; C5-C6-C7-O8 -144°; C6-C7-O8-H22 -173°; C6-C7-C9-C10 -101°", "energy_above_the_lowest_ev": 0.000}
{"conformer": "2", "shape": "C1-C2-O4-C5 -180°; C2-O4-C5-C6 178°; C5-C6-C7-O8 -144°; C6-C7-O8-H22 -172°; C6-C7-C9-C10 -103°", "energy_above_the_lowest_ev": 0.001}
{"conformer": "3", "shape": "C1-C2-O4-C5 178°; C2-O4-C5-C6 173°; C5-C6-C7-O8 -125°; C6-C7-O8-H22 53°; C6-C7-C9-C10 -80°", "energy_above_the_lowest_ev": 0.003}
{"conformer": "4", "shape": "C1-C2-O4-C5 -178°; C2-O4-C5-C6 -180°; C5-C6-C7-O8 -124°; C6-C7-O8-H22 51°; C6-C7-C9-C10 -84°", "energy_above_the_lowest_ev": 0.005}
{"conformer": "5", "shape": "C1-C2-O4-C5 178°; C2-O4-C5-C6 66°; C5-C6-C7-O8 -104°; C6-C7-O8-H22 59°; C6-C7-C9-C10 106°; hydrogen bond O8-H···O3 2.07 Å", "energy_above_the_lowest_ev": 0.005}